Conformers (calculated, isolated molecules, atoms numbered as in the SMILES, hydrogens last, machine-learned potential, ±0.004 eV)

CS[C@H]1CC[C@@H]2NCCC[C@H]2C1:

| conformer | shape | ΔE (eV) |
| --- | --- | --- |
| 1 | C1-S2-C3-C4 69°; S2 on C3 equatorial; N7 on C6 equatorial; C10 on C11 equatorial; C5 on C6 equatorial; C12 on C11 equatorial | 0.000 |
| 2 | C1-S2-C3-C4 168°; S2 on C3 equatorial; N7 on C6 equatorial; C10 on C11 equatorial; C5 on C6 equatorial; C12 on C11 equatorial | 0.000 |
| 3 | C1-S2-C3-C4 -62°; S2 on C3 equatorial; N7 on C6 equatorial; C10 on C11 equatorial; C5 on C6 equatorial; C12 on C11 equatorial | 0.023 |
| 4 | C1-S2-C3-C4 60° | 0.246 |
| 5 | C1-S2-C3-C4 170° | 0.274 |

N#Cc1cccc(C(=O)Cc2ccccc2)c1:

| conformer | shape | ΔE (eV) |
| --- | --- | --- |
| 1 | C6-C7-C8-O9 1°; C7-C8-C10-C11 -73°; C8-C10-C11-C12 130° | 0.000 |
| 2 | C6-C7-C8-O9 -177°; C7-C8-C10-C11 -73°; C8-C10-C11-C12 -48° | 0.018 |

N#CCCC(=O)/N=C/C(F)(F)F:

| conformer | shape | ΔE (eV) |
| --- | --- | --- |
| 1 | C2-C3-C4-C5 69°; C3-C4-C5-O6 17°; C4-C5-N7-C8 128°; N7-C8-C9-F10 -4° | 0.000 |
| 2 | C2-C3-C4-C5 179°; C3-C4-C5-O6 5°; C4-C5-N7-C8 131°; N7-C8-C9-F10 121° | 0.004 |
| 3 | C2-C3-C4-C5 55°; C3-C4-C5-O6 -145°; C4-C5-N7-C8 -123°; N7-C8-C9-F10 123° | 0.018 |
| 4 | C2-C3-C4-C5 -71°; C3-C4-C5-O6 -5°; C4-C5-N7-C8 130°; N7-C8-C9-F10 -124° | 0.044 |
| 5 | C2-C3-C4-C5 -180°; C3-C4-C5-O6 0°; C4-C5-N7-C8 179°; N7-C8-C9-F10 -120° | 0.060 |

17
N#CCCC(=O)/N=C/C(F)(F)F conformer 1, 0.000 eV
N -2.900 1.513 1.528
C -1.897 1.980 1.192
C -0.598 2.521 0.791
C 0.430 1.409 0.617
C 0.115 0.538 -0.571
O -0.631 0.850 -1.463
N 0.868 -0.665 -0.593
C 0.214 -1.736 -0.734
C 0.934 -3.062 -0.812
F 2.248 -2.937 -0.807
F 0.578 -3.826 0.225
F 0.572 -3.699 -1.928
H -0.267 3.222 1.554
H -0.722 3.064 -0.144
H 0.507 0.787 1.510
H 1.421 1.833 0.446
H -0.872 -1.792 -0.809

17
N#CCCC(=O)/N=C/C(F)(F)F conformer 2, 0.004 eV
N -3.743 -0.607 2.881
C -3.024 -0.902 2.025
C -2.100 -1.242 0.945
C -1.214 -0.055 0.589
C -0.249 -0.404 -0.509
O -0.239 -1.452 -1.103
N 0.623 0.670 -0.840
C 1.854 0.393 -0.896
C 2.858 1.455 -1.277
F 3.736 1.612 -0.281
F 3.536 1.060 -2.357
F 2.302 2.624 -1.533
H -2.671 -1.563 0.076
H -1.493 -2.091 1.255
H -0.647 0.294 1.455
H -1.805 0.799 0.256
H 2.276 -0.590 -0.687

17
N#CCCC(=O)/N=C/C(F)(F)F conformer 3, 0.018 eV
N -1.554 -2.055 0.908
C -1.690 -1.243 0.097
C -1.798 -0.159 -0.881
C -1.612 1.206 -0.212
C -0.322 1.330 0.564
O -0.212 1.960 1.582
N 0.790 0.720 -0.072
C 1.412 -0.171 0.572
C 2.637 -0.820 -0.027
F 3.673 -0.663 0.801
F 2.962 -0.318 -1.206
F 2.427 -2.131 -0.171
H -2.774 -0.210 -1.359
H -1.042 -0.317 -1.648
H -2.424 1.425 0.476
H -1.602 1.976 -0.984
H 1.130 -0.532 1.560

17
N#CCCC(=O)/N=C/C(F)(F)F conformer 4, 0.044 eV
N -1.515 1.129 3.770
C -0.997 1.570 2.836
C -0.380 2.128 1.633
C -0.629 1.253 0.410
C 0.157 -0.031 0.458
O 0.959 -0.309 1.311
N -0.178 -0.926 -0.598
C 0.793 -1.391 -1.258
C 0.554 -2.379 -2.374
F 1.259 -3.489 -2.144
F 0.985 -1.859 -3.529
F -0.717 -2.707 -2.512
H 0.688 2.233 1.811
H -0.796 3.120 1.468
H -0.336 1.785 -0.498
H -1.684 1.007 0.296
H 1.838 -1.133 -1.083

N#CCCC(=O)/N=C\C(F)(F)F:

| conformer | shape | ΔE (eV) |
| --- | --- | --- |
| 1 | C2-C3-C4-C5 179°; C3-C4-C5-O6 -8°; C4-C5-N7-C8 -103°; N7-C8-C9-F10 17° | 0.000 |
| 2 | C2-C3-C4-C5 -178°; C3-C4-C5-O6 -5°; C4-C5-N7-C8 -102°; N7-C8-C9-F10 15° | 0.001 |
| 3 | C2-C3-C4-C5 -69°; C3-C4-C5-O6 -106°; C4-C5-N7-C8 -113°; N7-C8-C9-F10 -102° | 0.075 |

17
N#CCCC(=O)/N=C\C(F)(F)F conformer 1, 0.000 eV
N -4.093 -0.529 -1.534
C -2.947 -0.398 -1.608
C -1.494 -0.248 -1.664
C -0.850 -0.737 -0.371
C 0.650 -0.602 -0.443
O 1.262 -0.305 -1.436
N 1.314 -1.005 0.736
C 1.793 -0.216 1.592
C 1.695 1.300 1.573
F 0.742 1.737 0.752
F 1.412 1.738 2.801
F 2.850 1.841 1.200
H -1.108 -0.808 -2.513
H -1.252 0.799 -1.836
H -1.089 -1.784 -0.184
H -1.217 -0.175 0.488
H 2.334 -0.610 2.447

17
N#CCCC(=O)/N=C\C(F)(F)F conformer 2, 0.001 eV
N -1.451 -3.444 2.293
C -1.241 -2.843 1.328
C -0.950 -2.059 0.129
C 0.195 -1.084 0.383
C 0.461 -0.249 -0.844
O -0.091 -0.397 -1.903
N 1.537 0.651 -0.697
C 1.417 1.885 -0.476
C 0.118 2.641 -0.256
F -0.907 1.830 -0.005
F -0.181 3.379 -1.321
F 0.259 3.461 0.786
H -1.847 -1.520 -0.169
H -0.699 -2.733 -0.687
H -0.034 -0.419 1.216
H 1.112 -1.612 0.647
H 2.302 2.513 -0.424

17
N#CCCC(=O)/N=C\C(F)(F)F conformer 3, 0.075 eV
N 1.127 -2.036 -1.158
C 1.411 -1.291 -0.321
C 1.730 -0.344 0.748
C 0.577 -0.155 1.742
C -0.624 0.558 1.157
O -0.905 1.701 1.411
N -1.494 -0.274 0.425
C -1.699 -0.218 -0.816
C -1.019 0.711 -1.808
F -1.836 1.717 -2.117
F 0.115 1.228 -1.338
F -0.741 0.051 -2.928
H 2.600 -0.723 1.282
H 2.008 0.608 0.298
H 0.263 -1.125 2.127
H 0.928 0.460 2.566
H -2.441 -0.868 -1.269

CNc1ccc(C(=O)OC)c2snnc12:

| conformer | shape | ΔE (eV) |
| --- | --- | --- |
| 1 | C1-N2-C3-C4 0°; C5-C6-C7-O8 -180°; C6-C7-O9-C10 180° | 0.000 |
| 2 | C1-N2-C3-C4 4°; C5-C6-C7-O8 1°; C6-C7-O9-C10 -180° | 0.036 |
| 3 | C1-N2-C3-C4 175°; C5-C6-C7-O8 -179°; C6-C7-O9-C10 -180° | 0.162 |
| 4 | C1-N2-C3-C4 -175°; C5-C6-C7-O8 0°; C6-C7-O9-C10 180° | 0.202 |

O=C(Cc1ncno1)c1cccnc1:

| conformer | shape | ΔE (eV) |
| --- | --- | --- |
| 1 | O1-C2-C3-C4 -4°; C2-C3-C4-N5 -94°; O1-C2-C9-C10 0° | 0.000 |
| 2 | O1-C2-C3-C4 117°; C2-C3-C4-N5 -27°; O1-C2-C9-C10 -10° | 0.021 |
| 3 | O1-C2-C3-C4 -117°; C2-C3-C4-N5 -116°; O1-C2-C9-C10 -171° | 0.023 |
| 4 | O1-C2-C3-C4 1°; C2-C3-C4-N5 98°; O1-C2-C9-C10 -177° | 0.036 |
| 5 | O1-C2-C3-C4 98°; C2-C3-C4-N5 28°; O1-C2-C9-C10 5° | 0.039 |